## Bond strengths (computed, isolated molecules, 298.15 K, ±0.5 kcal/mol)

### CC(=O)Cc1cccc(C)c1

| bond | radicals formed | bond dissociation enthalpy (kcal/mol) |
| --- | --- | --- |
| C-H | CC(=O)Cc1[c]ccc(C)c1 + [H] | 113.0 |
| C-H | CC(=O)Cc1cc[c]c(C)c1 + [H] | 112.8 |
| C-H | CC(=O)Cc1[c]c(C)ccc1 + [H] | 112.6 |
| C-H | CC(=O)Cc1c[c]cc(C)c1 + [H] | 112.5 |
| C-C | CC(=O)Cc1c[c]ccc1 + [CH3] | 103.4 |
| C-C | [CH2]C(C)=O + Cc1c[c]ccc1 | 96.9 |
| C-H | [CH2]C(=O)Cc1cccc(C)c1 + [H] | 96.4 |
| C-H | [CH2]c1cccc(CC(C)=O)c1 + [H] | 89.6 |
| C-C | [CH3] + Cc1cccc(C[C]=O)c1 | 85.0 |
| C-H | CC(=O)[CH]c1cccc(C)c1 + [H] | 83.8 |
| C-C | C[C]=O + [CH2]c1cccc(C)c1 | 71.3 |

### CC(=O)c1cscc1CO

| bond | radicals formed | bond dissociation enthalpy (kcal/mol) |
| --- | --- | --- |
| C-H | CC(=O)c1cs[c]c1CO + [H] | 118.2 |
| C-H | CC(=O)c1[c]scc1CO + [H] | 117.0 |
| O-H | CC(=O)c1cscc1C[O] + [H] | 106.7 |
| C-C | CC(=O)c1[c]csc1 + [CH2]O | 104.7 |
| C-C | C[C]=O + OCc1[c]csc1 | 104.2 |
| C-H | [CH2]C(=O)c1cscc1CO + [H] | 96.7 |
| C-C | [CH3] + O=[C]c1cscc1CO | 86.5 |
| C-O | [CH2]c1cscc1C(C)=O + [OH] | 85.2 |
| C-H | CC(=O)c1cscc1[CH]O + [H] | 82.2 |

### C=C(C=CS(C)(=O)=O)c1ccc(OC)cc1

| bond | radicals formed | bond dissociation enthalpy (kcal/mol) |
| --- | --- | --- |
| C-H | [CH]=C(C=CS(C)(=O)=O)c1ccc(OC)cc1 + [H] | 112.9 |
| C-H | C=C(C=CS(C)(=O)=O)c1c[c]c(OC)cc1 + [H] | 112.7 |
| C-H | C=C(C=CS(C)(=O)=O)c1[c]cc(OC)cc1 + [H] | 112.5 |
| C-H | C=C(C=[C]S(C)(=O)=O)c1ccc(OC)cc1 + [H] | 111.6 |
| C-C | C=[C]c1ccc(OC)cc1 + [CH]=CS(C)(=O)=O | 109.0 |
| C-C | C=[C]C=CS(C)(=O)=O + COc1cc[c]cc1 | 108.6 |
| C-H | [CH2]S(=O)(=O)C=CC(=C)c1ccc(OC)cc1 + [H] | 103.9 |
| C-H | C=C([C]=CS(C)(=O)=O)c1ccc(OC)cc1 + [H] | 102.5 |
| C-O | C=C(C=CS(C)(=O)=O)c1cc[c]cc1 + C[O] | 102.3 |
| C-H | [CH2]Oc1ccc(C(=C)C=CS(C)(=O)=O)cc1 + [H] | 97.8 |
| C-S | [CH]=CC(=C)c1ccc(OC)cc1 + C[S](=O)=O | 83.1 |
| C-S | C=C(C=C[S](=O)=O)c1ccc(OC)cc1 + [CH3] | 71.9 |
| C-O | C=C(C=CS(C)(=O)=O)c1ccc([O])cc1 + [CH3] | 65.1 |